## Proton affinity by substituent (calculated, gas phase, 298.15 K, ±0.5 kcal/mol)

substituent: molecule | product | proton affinity (kcal/mol)
- cyano: N#CN1CCN([N+](=O)[O-])CC1 | N#C[NH+]1CCN([N+](=O)[O-])CC1 | 182.5
- chloro: O=[N+]([O-])N1CCN(Cl)CC1 | O=[N+]([O-])N1CC[NH+](Cl)CC1 | 201.1
- bromo: O=[N+]([O-])N1CCN(Br)CC1 | O=[N+]([O-])N1CC[NH+](Br)CC1 | 204.4
- vinyl: C=CN1CCN([N+](=O)[O-])CC1 | C=C[NH+]1CCN([N+](=O)[O-])CC1 | 211.4
- amino: NN1CCN([N+](=O)[O-])CC1 | N[NH+]1CCN([N+](=O)[O-])CC1 | 212.9
- acetamido: CC(=O)NN1CCN([N+](=O)[O-])CC1 | CC(=O)N[NH+]1CCN([N+](=O)[O-])CC1 | 214.5
- methyl: CN1CCN([N+](=O)[O-])CC1 | C[NH+]1CCN([N+](=O)[O-])CC1 | 218.1
- cyclopropyl: O=[N+]([O-])N1CCN(C2CC2)CC1 | O=[N+]([O-])N1CC[NH+](C2CC2)CC1 | 218.4